Bond dissociation enthalpy by substituent (computed, gas phase, 298.15 K, machine-learned potential, ±0.5 kcal/mol)

substituent	molecule	product	bond dissociation enthalpy (kcal/mol)
silyl	NCC(=O)CC(=O)[SiH3]	NCC(=O)[CH]C(=O)[SiH3] + [H]	89.6
H	NCC(=O)CC=O	NCC(=O)[CH]C=O + [H]	90.4
amino	NCC(=O)CC(N)=O	NCC(=O)[CH]C(N)=O + [H]	91.4
4-aminophenyl	NCC(=O)CC(=O)c1ccc(N)cc1	NCC(=O)[CH]C(=O)c1ccc(N)cc1 + [H]	92.1
cyclobutyl	NCC(=O)CC(=O)C1CCC1	NCC(=O)[CH]C(=O)C1CCC1 + [H]	92.4
methylsulfinyl	CS(=O)C(=O)CC(=O)CN	CS(=O)C(=O)[CH]C(=O)CN + [H]	96.1

substituent	molecule	product	bond dissociation enthalpy (kcal/mol)
dihydroxyboryl	CN(C)C(O)(O)CB(O)O	CN(C)C([O])(O)CB(O)O + [H]	103.1
chloro	CN(C)C(O)(O)CCl	CN(C)C([O])(O)CCl + [H]	103.6
2-oxopropyl	CC(=O)CCC(O)(O)N(C)C	CC(=O)CCC([O])(O)N(C)C + [H]	104.4
acetoxy	CC(=O)OCC(O)(O)N(C)C	CC(=O)OCC([O])(O)N(C)C + [H]	105.4
methoxycarbonyl	COC(=O)CC(O)(O)N(C)C	COC(=O)CC([O])(O)N(C)C + [H]	105.5
oxiranyl	CN(C)C(O)(O)CC1CO1	CN(C)C([O])(O)CC1CO1 + [H]	105.9
dimethylphosphino	CN(C)C(O)(O)CP(C)C	CN(C)C([O])(O)CP(C)C + [H]	106.0
H	CN(C)C(C)(O)O	CN(C)C(C)([O])O + [H]	106.1
hydroxy	CN(C)C(O)(O)CO	CN(C)C([O])(O)CO + [H]	106.2

substituent	molecule	product	bond dissociation enthalpy (kcal/mol)
dimethylamino	CCCC(=O)Nc1cccc(N(C)C)c1	CCCC(=O)Nc1c[c]cc(N(C)C)c1 + [H]	112.4
isopropyl	CCCC(=O)Nc1cccc(C(C)C)c1	CCCC(=O)Nc1c[c]cc(C(C)C)c1 + [H]	112.4
tert-butyl	CCCC(=O)Nc1cccc(C(C)(C)C)c1	CCCC(=O)Nc1c[c]cc(C(C)(C)C)c1 + [H]	112.5
aminomethyl	CCCC(=O)Nc1cccc(CN)c1	CCCC(=O)Nc1c[c]cc(CN)c1 + [H]	112.5
cyclopropyl	CCCC(=O)Nc1cccc(C2CC2)c1	CCCC(=O)Nc1c[c]cc(C2CC2)c1 + [H]	112.5
H	CCCC(=O)Nc1ccccc1	CCCC(=O)Nc1c[c]ccc1 + [H]	112.5
methyl	CCCC(=O)Nc1cccc(C)c1	CCCC(=O)Nc1c[c]cc(C)c1 + [H]	112.6
hydroxymethyl	CCCC(=O)Nc1cccc(CO)c1	CCCC(=O)Nc1c[c]cc(CO)c1 + [H]	112.6
ethyl	CCCC(=O)Nc1cccc(CC)c1	CCCC(=O)Nc1c[c]cc(CC)c1 + [H]	112.6
amino	CCCC(=O)Nc1cccc(N)c1	CCCC(=O)Nc1c[c]cc(N)c1 + [H]	112.7
bromo	CCCC(=O)Nc1cccc(Br)c1	CCCC(=O)Nc1c[c]cc(Br)c1 + [H]	112.7
methylthio	CCCC(=O)Nc1cccc(SC)c1	CCCC(=O)Nc1c[c]cc(SC)c1 + [H]	112.8
phenyl	CCCC(=O)Nc1cccc(-c2ccccc2)c1	CCCC(=O)Nc1c[c]cc(-c2ccccc2)c1 + [H]	112.8
methoxy	CCCC(=O)Nc1cccc(OC)c1	CCCC(=O)Nc1c[c]cc(OC)c1 + [H]	112.8
acetamido	CCCC(=O)Nc1cccc(NC(C)=O)c1	CCCC(=O)Nc1c[c]cc(NC(C)=O)c1 + [H]	112.8
acetyl	CCCC(=O)Nc1cccc(C(C)=O)c1	CCCC(=O)Nc1c[c]cc(C(C)=O)c1 + [H]	112.8
chloro	CCCC(=O)Nc1cccc(Cl)c1	CCCC(=O)Nc1c[c]cc(Cl)c1 + [H]	112.8
methoxycarbonyl	CCCC(=O)Nc1cccc(C(=O)OC)c1	CCCC(=O)Nc1c[c]cc(C(=O)OC)c1 + [H]	112.8
ethynyl	C#Cc1cccc(NC(=O)CCC)c1	C#Cc1c[c]cc(NC(=O)CCC)c1 + [H]	112.9
mercapto	CCCC(=O)Nc1cccc(S)c1	CCCC(=O)Nc1c[c]cc(S)c1 + [H]	112.9
vinyl	C=Cc1cccc(NC(=O)CCC)c1	C=Cc1c[c]cc(NC(=O)CCC)c1 + [H]	112.9
hydroxy	CCCC(=O)Nc1cccc(O)c1	CCCC(=O)Nc1c[c]cc(O)c1 + [H]	112.9
carbamoyl	CCCC(=O)Nc1cccc(C(N)=O)c1	CCCC(=O)Nc1c[c]cc(C(N)=O)c1 + [H]	112.9
formyl	CCCC(=O)Nc1cccc(C=O)c1	CCCC(=O)Nc1c[c]cc(C=O)c1 + [H]	113.0
carboxy	CCCC(=O)Nc1cccc(C(=O)O)c1	CCCC(=O)Nc1c[c]cc(C(=O)O)c1 + [H]	113.0
methylsulfonyl	CCCC(=O)Nc1cccc(S(C)(=O)=O)c1	CCCC(=O)Nc1c[c]cc(S(C)(=O)=O)c1 + [H]	113.1
acetoxy	CCCC(=O)Nc1cccc(OC(C)=O)c1	CCCC(=O)Nc1c[c]cc(OC(C)=O)c1 + [H]	113.1
fluoro	CCCC(=O)Nc1cccc(F)c1	CCCC(=O)Nc1c[c]cc(F)c1 + [H]	113.2
trifluoromethyl	CCCC(=O)Nc1cccc(C(F)(F)F)c1	CCCC(=O)Nc1c[c]cc(C(F)(F)F)c1 + [H]	113.2
cyano	CCCC(=O)Nc1cccc(C#N)c1	CCCC(=O)Nc1c[c]cc(C#N)c1 + [H]	113.3
nitro	CCCC(=O)Nc1cccc([N+](=O)[O-])c1	CCCC(=O)Nc1c[c]cc([N+](=O)[O-])c1 + [H]	113.4